# Calculated geometry (gas phase, Å, at the energy minimum)

32
C14H13ClO4
C -1.2110 -0.8147 -1.3604
C 2.0419 -0.6109 1.4075
Cl 0.3864 0.2734 -3.3124
C 1.0616 0.3710 1.5273
O -2.2500 1.2663 0.4320
O -0.7148 2.4325 1.5731
H -2.5585 2.9828 2.3524
H -2.2090 -0.7301 -0.9376
C -2.0713 1.1161 -2.7289
C -0.9294 -2.2461 -1.8813
C -0.0475 0.3656 0.6807
C 1.9344 -1.6073 0.4375
C 0.8380 -1.6079 -0.4089
H 4.0327 0.2378 3.7269
H -1.9413 1.8429 -3.5156
C -0.1505 -0.6307 -0.2936
H 1.1522 1.1326 2.2850
C -1.1254 1.3752 0.8584
C -1.1181 0.2410 -2.4267
C 0.5345 -2.5642 -1.5300
H 0.6726 -3.6028 -1.2315
C -1.7282 3.4176 1.8023
H 1.1978 -2.3711 -2.3735
H -2.0929 3.8089 0.8564
H -1.1373 -2.3374 -2.9452
H 2.7099 -2.3578 0.3690
H -1.2484 4.1973 2.3817
H -1.5874 -2.9340 -1.3513
H -2.9892 1.1100 -2.1606
O 4.0968 -1.4717 2.2560
O 3.2294 0.3598 3.2062
C 3.2221 -0.6439 2.3051
SMILES: C=C(Cl)[C@H]1CCc2cc(C(=O)O)cc(C(=O)OC)c21

28
C10H16O2
C -2.6717 -0.9874 0.5687
H -1.2107 -0.2317 2.0115
H -0.1544 1.6074 -1.6765
H 1.1659 3.0516 0.1031
O 0.2673 1.3235 0.8446
C 0.5357 0.3191 -0.1087
C -0.6443 -0.6390 -0.0572
H -2.3023 -0.2555 -1.5520
H 1.0170 2.8909 1.8598
H -2.1150 0.9539 -0.2564
H 2.9013 -1.2604 1.5020
H 1.4795 -0.4461 2.1925
C 0.7211 -0.0723 -2.5722
H 1.2889 -1.9635 1.2843
H -2.9421 -1.9626 0.1667
H -0.3798 -1.5249 -0.6347
C -2.0198 -0.1006 -0.5130
H -1.0039 -1.9773 1.7399
H -3.5180 -0.5794 1.1158
H 1.6035 1.5106 -1.5388
H 2.2440 1.9464 0.9873
O 1.7755 -0.2961 0.1409
C 0.6828 0.9287 -1.5111
C 0.7383 -0.8972 -3.4504
H 0.7618 -1.6253 -4.2221
C 1.8505 -1.0312 1.3499
C 1.2344 2.3547 0.9406
C -1.3057 -1.0363 1.2856
SMILES: C#CCC(OC)(OC)C1CCC1

50
C19H27NO2S
C -4.7958 1.3584 -0.8043
H 1.9382 0.8667 3.1130
N 2.5757 -1.1011 3.3563
H -1.8416 -0.9085 -1.9309
H 3.6697 0.6418 2.8150
C -3.0972 2.8682 0.2215
C -0.7421 2.6271 -0.1051
C -2.2905 1.0583 -1.1767
O 1.5716 1.6239 -1.3535
H -3.9365 3.3948 0.6584
C -3.9786 -0.6628 -1.9664
C -0.9863 1.5205 -0.9110
C 3.6156 -2.0128 2.8944
H -4.8337 1.0499 -2.9343
H 3.5567 -2.9332 3.4747
H 2.6494 -0.9701 4.3554
H -1.6306 4.1717 1.0908
C 0.9691 -0.3717 0.9250
H -5.1405 0.8214 0.0848
C -4.9894 0.4696 -2.0211
H -4.1537 -1.3882 -2.7607
H 4.1875 -2.9632 1.0474
C -3.3543 1.7616 -0.5913
H 0.7281 -1.2497 1.5270
C -1.8080 3.3078 0.4668
S 0.4642 0.7326 -1.5728
C 0.6596 -0.7196 -0.5320
H 1.5125 -1.7591 -2.2190
H 3.3346 -0.3098 -1.4263
C 2.4237 0.0217 1.1858
H 4.4117 -0.5738 0.6977
H 0.3055 0.4251 1.2696
C 2.6752 0.1877 2.6809
H -2.3913 0.2150 -3.1230
C 3.1317 -1.2326 -0.8810
C 3.4078 -1.0035 0.6040
H 4.6236 -1.5898 3.0345
C 3.4022 -2.2996 1.4164
H -6.0105 0.0895 -2.0479
O 0.1884 0.2834 -2.9092
C -2.5653 -0.1133 -2.0964
H 3.8115 -1.9948 -1.2688
H 1.5151 -2.6525 -0.7113
H 2.4528 -2.8263 1.3029
H -4.0879 -1.1936 -1.0160
H -0.3267 -1.1853 -0.5880
H 2.6138 0.9799 0.6999
H -5.4061 2.2597 -0.8762
H 0.2778 2.9465 0.0490
C 1.6933 -1.6678 -1.1483
SMILES: O=S(=O)(c1cccc2c1CCCC2)[C@H]1CC[C@@H]2CCNC[C@@H]2C1

18
C6H9NO2
H -2.0930 -0.9046 -0.5981
C 1.4265 0.9081 -0.4734
H 1.9223 2.8744 -0.6330
H 2.1123 -0.5693 -1.8305
C -0.3116 -1.2225 0.6561
C 0.6103 -1.4212 -0.5422
H 0.7414 1.1492 0.3272
H 2.7231 1.8600 -1.7280
N 2.2226 1.9462 -0.8617
H 0.1746 -0.6703 1.4609
C 1.4604 -0.3343 -0.9982
O 0.5970 -2.4987 -1.1193
O -1.5738 0.9161 0.3443
C -1.5845 -0.5164 0.2775
H -0.5557 -2.2224 1.0130
H -2.0353 0.2172 2.2992
H -3.4515 0.2997 1.1314
C -2.3850 0.1888 1.2746
SMILES: N/C=C/C(=O)C[C@H]1CO1

18
C6H9NO2
N -2.0506 1.8942 -1.8185
H 0.6097 -2.1011 -0.7570
H 1.7537 -0.7765 -0.4520
H -0.4449 -1.5642 1.5411
H -2.1036 0.9604 -2.2020
O 1.1524 -0.2767 2.0391
C -0.2551 1.1829 -0.3942
H 0.4411 1.4625 0.3800
C -0.2585 -0.1721 -0.8830
C -1.1304 2.1152 -0.8677
H 1.4885 -2.1276 3.0291
H -1.1073 3.1207 -0.4677
C 0.5513 -1.2820 1.2167
O -1.0336 -0.5755 -1.7567
C 0.7396 -1.1366 -0.2676
H 2.6559 -1.7326 1.6657
H -2.6786 2.6181 -2.1023
C 1.6702 -1.6091 2.0970
SMILES: N/C=C\C(=O)C[C@H]1CO1